Conformers, computed (gas phase, atoms numbered as in the SMILES, hydrogens last, ±0.1 kcal/mol)

CN(C)[C@@H]1CCC[C@@]2(/N=N/c3ccccc3)CCN[C@H]12:

conformer: shape | energy above the lowest (kcal/mol)
1: C1-N2-C4-C5 -150°; C7-C8-N9-N10 157°; N9-N10-C11-C12 -20°; N2 on C4 axial; N9 on C8 axial; C17 on C8 equatorial; N19 on C20 equatorial | 0.00
2: C1-N2-C4-C5 -171°; C7-C8-N9-N10 18°; N9-N10-C11-C12 16°; N2 on C4 axial; N9 on C8 axial; C17 on C8 equatorial; N19 on C20 equatorial | 2.27
3: C1-N2-C4-C5 -153°; C7-C8-N9-N10 13°; N9-N10-C11-C12 28° | 4.28

CN(C)[C@@H]1CCC[C@]2(/N=N/c3ccccc3)CCN[C@H]12:

1: C1-N2-C4-C5 -171°; C7-C8-N9-N10 -13°; N9-N10-C11-C12 173°; N2 on C4 equatorial; N9 on C8 axial; C17 on C8 equatorial; N19 on C20 axial | 0.00
2: C1-N2-C4-C5 -178°; C7-C8-N9-N10 105°; N9-N10-C11-C12 -2°; N2 on C4 equatorial; N9 on C8 axial; C17 on C8 equatorial; N19 on C20 axial | 0.23
3: C1-N2-C4-C5 -173°; C7-C8-N9-N10 -171°; N9-N10-C11-C12 168°; N2 on C4 equatorial; N9 on C8 axial; C17 on C8 equatorial; N19 on C20 axial | 0.36
4: C1-N2-C4-C5 -61°; C7-C8-N9-N10 -178°; N9-N10-C11-C12 167°; N2 on C4 equatorial; N9 on C8 axial; C17 on C8 equatorial; N19 on C20 axial | 0.75
5: C1-N2-C4-C5 -174°; C7-C8-N9-N10 96°; N9-N10-C11-C12 0° | 2.10

CO[C@@](O)(C[N+](=O)[O-])C(C)C:

1: C1-O2-C3-O4 57°; O2-C3-O4-H15 69°; O2-C3-C5-N6 -52°; C3-C5-N6-O7 126°; O2-C3-C9-C10 -48°; hydrogen bond O4-H···O8 1.96 Å | 0.00
2: C1-O2-C3-O4 53°; O2-C3-O4-H15 69°; O2-C3-C5-N6 -52°; C3-C5-N6-O7 125°; O2-C3-C9-C10 -40°; hydrogen bond O4-H···O8 1.95 Å | 2.30
3: C1-O2-C3-O4 -48°; O2-C3-O4-H15 160°; O2-C3-C5-N6 172°; C3-C5-N6-O7 -122°; O2-C3-C9-C10 -63°; hydrogen bond O4-H···O8 1.99 Å | 2.69
4: C1-O2-C3-O4 -58°; O2-C3-O4-H15 -65°; O2-C3-C5-N6 61°; C3-C5-N6-O7 106°; O2-C3-C9-C10 -177° | 3.68

N#CCC(=S)CCCO:

1: C2-C3-C4-S5 121°; C3-C4-C6-C7 129°; C4-C6-C7-C8 -70°; C6-C7-C8-O9 -65°; C7-C8-O9-H18 114°; hydrogen bond O9-H···N1 2.20 Å | 0.00
2: C2-C3-C4-S5 -139°; C3-C4-C6-C7 54°; C4-C6-C7-C8 62°; C6-C7-C8-O9 -73°; C7-C8-O9-H18 169° | 0.01
3: C2-C3-C4-S5 144°; C3-C4-C6-C7 93°; C4-C6-C7-C8 -160°; C6-C7-C8-O9 58°; C7-C8-O9-H18 53° | 0.52
4: C2-C3-C4-S5 122°; C3-C4-C6-C7 -109°; C4-C6-C7-C8 56°; C6-C7-C8-O9 52°; C7-C8-O9-H18 168° | 1.21
5: C2-C3-C4-S5 -118°; C3-C4-C6-C7 88°; C4-C6-C7-C8 -174°; C6-C7-C8-O9 65°; C7-C8-O9-H18 -177° | 1.93

CCOC(=O)[C@@H](O)c1nnc2c(n1)S[C@H]2NC[N+](=O)[O-]:

1: C1-C2-O3-C4 83°; C2-O3-C4-O5 0°; O3-C4-C6-O7 179°; C4-C6-O7-H27 10°; C4-C6-C8-N9 126°; hydrogen bond O7-H···O5 2.05 Å | 0.00
2: C1-C2-O3-C4 82°; C2-O3-C4-O5 -1°; O3-C4-C6-O7 -180°; C4-C6-O7-H27 8°; C4-C6-C8-N9 130°; hydrogen bond O7-H···O5 2.05 Å | 0.04
3: C1-C2-O3-C4 -178°; C2-O3-C4-O5 -1°; O3-C4-C6-O7 -179°; C4-C6-O7-H27 6°; C4-C6-C8-N9 128°; hydrogen bond O7-H···O5 2.05 Å | 2.15
4: C1-C2-O3-C4 180°; C2-O3-C4-O5 1°; O3-C4-C6-O7 97°; C4-C6-O7-H27 87°; C4-C6-C8-N9 79°; hydrogen bond O7-H···N13 2.13 Å | 2.20
5: C1-C2-O3-C4 82°; C2-O3-C4-O5 0°; O3-C4-C6-O7 -179°; C4-C6-O7-H27 7°; C4-C6-C8-N9 125°; hydrogen bond O7-H···O5 2.05 Å | 4.31

CC(C)(C)[C@@H](O)S:

1: C1-C2-C5-O6 175°; C2-C5-O6-H18 172°; C2-C5-S7-H19 -64° | 0.00
2: C1-C2-C5-O6 175°; C2-C5-O6-H18 78°; C2-C5-S7-H19 175° | 0.30
3: C1-C2-C5-O6 59°; C2-C5-O6-H18 173°; C2-C5-S7-H19 106° | 1.19
4: C1-C2-C5-O6 -62°; C2-C5-O6-H18 -73°; C2-C5-S7-H19 173° | 3.04
5: C1-C2-C5-O6 -57°; C2-C5-O6-H18 -79°; C2-C5-S7-H19 71° | 4.69